Geometry (calculated, gas phase, Å, at the energy minimum)

22
C4H8BN5O4
H -3.63 0.78 -0.05
B -0.05 -0.66 0.61
N 1.42 1.92 -2.87
O -0.19 0.95 -1.81
H 2.65 0.95 1.77
N 1.05 -0.16 -0.17
O -1.34 -0.37 0.16
H 3.23 1.45 0.31
C 0.97 0.65 -1.25
C 2.45 -0.43 0.28
H -4.56 -0.55 0.70
O -2.44 -1.40 1.84
N 0.19 1.81 -2.91
N 3.12 0.66 0.93
H 3.02 -0.71 -0.60
C -2.46 -0.76 0.82
N 1.99 1.21 -1.85
O 0.22 -1.37 1.72
H -3.74 -0.78 -0.86
H 2.39 -1.27 0.96
H -0.61 -1.63 2.14
C -3.69 -0.30 0.12

Structure: CC(=O)OB(O)N(CN)c1nnno1